# Proton affinities, calculated (isolated molecules, 298.15 K, machine-learned potential, ±0.5 kcal/mol)

## CC(=O)CCC(C)N

ion formed: atom | proton affinity (kcal/mol)
CC(=O)CCC(C)[NH3+]: N | 232.9

## COC(=O)C(N)C(=O)O

COC(=O)C([NH3+])C(=O)O: N | 216.0
COC(=O)C(N)C(O)=[OH+]: O | 204.6
COC(=[OH+])C(N)C(=O)O: O | 202.3